Computed conformers (gas phase, atoms numbered as in the SMILES, hydrogens last, machine-learned potential, ±0.1 kcal/mol):

Cc1ccc(CC(=O)/C=C(/O)Br)cc1:

| conformer | shape | energy above the lowest (kcal/mol) |
| --- | --- | --- |
| 1 | C4-C5-C6-C7 114°; C5-C6-C7-O8 113°; C6-C7-C9-C10 -178°; C9-C10-O11-H23 -180° | 0.00 |
| 2 | C4-C5-C6-C7 62°; C5-C6-C7-O8 -114°; C6-C7-C9-C10 178°; C9-C10-O11-H23 179° | 0.02 |
| 3 | C4-C5-C6-C7 114°; C5-C6-C7-O8 120°; C6-C7-C9-C10 -177°; C9-C10-O11-H23 -179° | 0.05 |
| 4 | C4-C5-C6-C7 116°; C5-C6-C7-O8 107°; C6-C7-C9-C10 180°; C9-C10-O11-H23 -179° | 0.05 |
| 5 | C4-C5-C6-C7 68°; C5-C6-C7-O8 -7°; C6-C7-C9-C10 180°; C9-C10-O11-H23 180° | 1.28 |

NC(=O)[C@@H]1C[C@@H](C(F)(F)F)CO1:

| conformer | shape | energy above the lowest (kcal/mol) |
| --- | --- | --- |
| 1 | H13-N1-C2-O3 -172°; N1-C2-C4-C5 125°; C5-C6-C7-F8 57° | 0.00 |
| 2 | H13-N1-C2-O3 -178°; N1-C2-C4-C5 141°; C5-C6-C7-F8 61° | 0.05 |
| 3 | H13-N1-C2-O3 -177°; N1-C2-C4-C5 139°; C5-C6-C7-F8 -180° | 0.06 |

C=C(C)CN(C)/C=C/COC:

| conformer | shape | energy above the lowest (kcal/mol) |
| --- | --- | --- |
| 1 | C1-C2-C4-N5 119°; C2-C4-N5-C6 -60°; C4-N5-C7-C8 -154°; C7-C8-C9-O10 112°; C8-C9-O10-C11 -69° | 0.00 |
| 2 | C1-C2-C4-N5 -119°; C2-C4-N5-C6 60°; C4-N5-C7-C8 153°; C7-C8-C9-O10 114°; C8-C9-O10-C11 177° | 0.31 |
| 3 | C1-C2-C4-N5 7°; C2-C4-N5-C6 75°; C4-N5-C7-C8 159°; C7-C8-C9-O10 115°; C8-C9-O10-C11 -69° | 0.36 |
| 4 | C1-C2-C4-N5 8°; C2-C4-N5-C6 75°; C4-N5-C7-C8 159°; C7-C8-C9-O10 -111°; C8-C9-O10-C11 69° | 0.53 |
| 5 | C1-C2-C4-N5 120°; C2-C4-N5-C6 -60°; C4-N5-C7-C8 -154°; C7-C8-C9-O10 109°; C8-C9-O10-C11 176° | 0.53 |

C=C(C)CN(C)/C=C\COC:

| conformer | shape | energy above the lowest (kcal/mol) |
| --- | --- | --- |
| 1 | C1-C2-C4-N5 5°; C2-C4-N5-C6 91°; C4-N5-C7-C8 33°; C7-C8-C9-O10 -94°; C8-C9-O10-C11 -178° | 0.00 |
| 2 | C1-C2-C4-N5 -127°; C2-C4-N5-C6 65°; C4-N5-C7-C8 -161°; C7-C8-C9-O10 -69°; C8-C9-O10-C11 -63° | 0.40 |
| 3 | C1-C2-C4-N5 120°; C2-C4-N5-C6 -63°; C4-N5-C7-C8 -156°; C7-C8-C9-O10 128°; C8-C9-O10-C11 -70° | 1.32 |
| 4 | C1-C2-C4-N5 5°; C2-C4-N5-C6 90°; C4-N5-C7-C8 45°; C7-C8-C9-O10 129°; C8-C9-O10-C11 -71° | 1.32 |

CC(=O)NCC1CCC1:

| conformer | shape | energy above the lowest (kcal/mol) |
| --- | --- | --- |
| 1 | C1-C2-N4-C5 176°; C2-N4-C5-C6 -81°; N4-C5-C6-C7 -173° | 0.00 |
| 2 | C1-C2-N4-C5 -175°; C2-N4-C5-C6 94°; N4-C5-C6-C7 -68° | 0.06 |
| 3 | C1-C2-N4-C5 -179°; C2-N4-C5-C6 98°; N4-C5-C6-C7 53° | 0.11 |
| 4 | C1-C2-N4-C5 177°; C2-N4-C5-C6 161°; N4-C5-C6-C7 -172° | 0.75 |
| 5 | C1-C2-N4-C5 -177°; C2-N4-C5-C6 101°; N4-C5-C6-C7 50° | 1.04 |

C=C(CO/C=C\CC)S(C)(=O)=O:

| conformer | shape | energy above the lowest (kcal/mol) |
| --- | --- | --- |
| 1 | C1-C2-C3-O4 -117°; C2-C3-O4-C5 70°; C3-O4-C5-C6 -168°; C5-C6-C7-C8 123°; C1-C2-S9-C10 111° | 0.00 |
| 2 | C1-C2-C3-O4 119°; C2-C3-O4-C5 159°; C3-O4-C5-C6 164°; C5-C6-C7-C8 109°; C1-C2-S9-C10 -106° | 0.61 |
| 3 | C1-C2-C3-O4 120°; C2-C3-O4-C5 163°; C3-O4-C5-C6 172°; C5-C6-C7-C8 111°; C1-C2-S9-C10 -107° | 0.63 |
| 4 | C1-C2-C3-O4 -117°; C2-C3-O4-C5 -165°; C3-O4-C5-C6 -152°; C5-C6-C7-C8 118°; C1-C2-S9-C10 106° | 0.72 |